**Reaction enthalpies from bond strengths (computed, isolated molecules, 298.15 K, bond dissociation enthalpies in kJ/mol, machine-learned potential, ±2 kJ/mol)**

CC(=O)c1ncc(N(C)C)cn1 + [H][H] → CC(=O)c1ncccn1 + CNC; broken C-N in CC(=O)c1ncc(N(C)C)cn1 409.1, H-H in [H][H] 435.4; formed C-H in CC(=O)c1ncccn1 479.4, N-H in CNC 392.6; ΔH 844.5 - 872.0 = -27.5 kJ/mol